**Geometry and vibrations of CC[C@H](C)CC(F)(F)F, C6H11F3 (calculated, isolated molecules, Å, at the energy minimum)**

Vibrational wavenumbers, cm⁻¹: 25, 72, 105, 144, 216, 246, 273, 318, 333, 375, 420, 483, 544, 573, 669, 780, 843, 851, 892, 942, 984, 1027, 1070, 1083, 1137, 1182, 1206, 1213, 1283, 1302, 1320, 1333, 1388, 1395, 1417, 1421, 1429, 1479, 1494, 1505, 1507, 1515, 1526, 3017, 3033, 3040, 3042, 3058, 3061, 3111, 3114, 3117, 3126, 3143
Zero-point energy: 4.537 eV
Entropy at 298.15 K (vibrations below 60 cm^-1 counted as 60): 411.8 J/(mol K)
Rotational constants (GHz): 3.225, 0.813, 0.761

20
CC[C@H](C)CC(F)(F)F C6H11F3
C -0.3191 -2.5609 -0.2071
C -0.7382 -1.2166 0.3713
C 0.0195 -0.0210 -0.2099
C 1.5108 -0.0947 0.0992
C -0.6273 1.2559 0.3267
C -0.1521 2.5435 -0.2895
F 1.0958 2.8721 0.0718
F -0.1719 2.5003 -1.6289
F -0.9384 3.5653 0.0805
H 0.7063 -2.8154 0.0538
H -0.9596 -3.3569 0.1692
H -0.3975 -2.5555 -1.2947
H -1.8062 -1.0728 0.1913
H -0.6061 -1.2242 1.4575
H -0.1153 -0.0347 -1.2951
H 2.0619 0.7187 -0.3653
H 1.9345 -1.0295 -0.2617
H 1.6784 -0.0422 1.1770
H -1.7028 1.2243 0.1504
H -0.4729 1.3443 1.4033